A relaxed molecule: calculated positions (Å); atoms in the order of the SMILES, hydrogens last

NC(=O)COC(=O)/C=C/C1CC1

Angles: N1–C2–O3 124°, N1–C2–C4 115°, O3–C2–C4 121°, C2–C4–O5 113°, C4–O5–C6 117°, O5–C6–O7 123°, O5–C6–C8 111°, O7–C6–C8 126°, C6–C8–C9 120°, C8–C9–C10 125°, C9–C10–C11 118°, C9–C10–C12 118°, C11–C10–C12 59°, C10–C11–C12 60°, C10–C12–C11 60°

C8=C9 E: C6 and C10 on opposite sides

Positions:
N1 3.516 1.081 -0.572
C2 3.588 0.487 -1.785
O3 4.624 0.103 -2.293
C4 2.259 0.331 -2.515
O5 1.295 -0.432 -1.774
C6 0.523 0.243 -0.905
O7 0.651 1.428 -0.680
C8 -0.461 -0.651 -0.280
C9 -1.316 -0.176 0.633
C10 -2.323 -0.978 1.324
C11 -2.665 -0.624 2.755
C12 -3.647 -0.330 1.670
H13 4.376 1.253 -0.085
H14 2.660 1.516 -0.273
H15 2.451 -0.237 -3.417
H16 1.845 1.310 -2.752
H17 -0.455 -1.688 -0.582
H18 -1.258 0.879 0.884
H19 -2.351 -2.026 1.064
H20 -2.131 0.206 3.194
H21 -2.871 -1.443 3.423
H22 -3.783 0.697 1.370
H23 -4.526 -0.950 1.595